## Bond dissociation enthalpy by substituent (computed, isolated molecules, 298.15 K, ±2 kJ/mol)

| substituent | molecule | product | bond dissociation enthalpy (kJ/mol) |
| --- | --- | --- | --- |
| fluoro | O=C(O)COCF | O=C(O)CO[CH]F + [H] | 421 |
| methylthio | CSCOCC(=O)O | CS[CH]OCC(=O)O + [H] | 395 |
| vinyl | C=CCOCC(=O)O | C=C[CH]OCC(=O)O + [H] | 342 |
| cyclopropyl | O=C(O)COCC1CC1 | O=C(O)CO[CH]C1CC1 + [H] | 397 |
| mercapto | O=C(O)COCS | O=C(O)CO[CH]S + [H] | 401 |
| hydroxy | O=C(O)COCO | O=C(O)CO[CH]O + [H] | 398 |
| chloro | O=C(O)COCCl | O=C(O)CO[CH]Cl + [H] | 409 |
| isopropyl | CC(C)COCC(=O)O | CC(C)[CH]OCC(=O)O + [H] | 403 |

| substituent | molecule | product | bond dissociation enthalpy (kJ/mol) |
| --- | --- | --- | --- |
| carbamoyl | CCC(NC(=O)c1ccccc1)C(N)=O | CCC(N[C]=O)C(N)=O + [c]1ccccc1 | 429 |
| bromo | CCC(Br)NC(=O)c1ccccc1 | CCC(Br)N[C]=O + [c]1ccccc1 | 428 |
| methyl | CCC(C)NC(=O)c1ccccc1 | CCC(C)N[C]=O + [c]1ccccc1 | 421 |
| amino | CCC(N)NC(=O)c1ccccc1 | CCC(N)N[C]=O + [c]1ccccc1 | 422 |
| acetamido | CCC(NC(C)=O)NC(=O)c1ccccc1 | CCC(N[C]=O)NC(C)=O + [c]1ccccc1 | 427 |
| cyclopropyl | CCC(NC(=O)c1ccccc1)C1CC1 | CCC(N[C]=O)C1CC1 + [c]1ccccc1 | 421 |
| carboxy | CCC(NC(=O)c1ccccc1)C(=O)O | CCC(N[C]=O)C(=O)O + [c]1ccccc1 | 427 |
| hydroxymethyl | CCC(CO)NC(=O)c1ccccc1 | CCC(CO)N[C]=O + [c]1ccccc1 | 424 |

| substituent | molecule | product | bond dissociation enthalpy (kJ/mol) |
| --- | --- | --- | --- |
| H | O=CCCc1ccccc1 | O=CCCc1[c]cccc1 + [H] | 470 |
| acetyl | CC(=O)c1cccc(CCC=O)c1 | CC(=O)c1cc[c]c(CCC=O)c1 + [H] | 470 |
| ethyl | CCc1cccc(CCC=O)c1 | CCc1cc[c]c(CCC=O)c1 + [H] | 471 |
| tert-butyl | CC(C)(C)c1cccc(CCC=O)c1 | CC(C)(C)c1cc[c]c(CCC=O)c1 + [H] | 471 |
| acetoxy | CC(=O)Oc1cccc(CCC=O)c1 | CC(=O)Oc1cc[c]c(CCC=O)c1 + [H] | 474 |
| methylsulfonyl | CS(=O)(=O)c1cccc(CCC=O)c1 | CS(=O)(=O)c1cc[c]c(CCC=O)c1 + [H] | 471 |
| methylthio | CSc1cccc(CCC=O)c1 | CSc1cc[c]c(CCC=O)c1 + [H] | 473 |
| fluoro | O=CCCc1cccc(F)c1 | O=CCCc1[c]ccc(F)c1 + [H] | 474 |